## Geometry (computed, gas phase, Å, at the energy minimum)

26
C9H6F2N4O4S
C 2.0631 -0.3795 1.1546
H 1.1668 -3.3397 0.3612
N -1.5338 -0.5738 -1.5871
O -0.9814 3.5022 -1.0947
S -0.4923 0.0302 2.0773
H -1.4392 1.0146 -0.2518
N -0.0450 3.1627 -0.4046
O 0.7494 -2.1251 -1.5683
C -0.7669 0.3250 -0.7509
H -2.5659 -0.4329 0.9346
C 0.1460 -2.0488 -0.5264
N 2.9595 -1.1033 1.2547
C -0.9847 -1.0834 -0.3143
O 0.1712 3.4682 0.7551
F 0.8464 2.2684 -2.3317
F 2.1626 2.5616 -0.6382
C 0.9497 2.1651 -1.0161
H -0.9655 -1.0017 -2.3172
N -2.3305 -3.2191 2.2704
H 1.3492 0.1262 -1.1425
C 0.9347 0.5322 0.9775
H 1.2028 1.4839 1.4380
O 0.3882 -2.7953 0.5439
C -1.9930 -2.2638 1.7136
C -1.6536 -1.0204 1.0308
C 0.6620 0.7465 -0.5680
SMILES: N#C[C@H]1S[C@@H](C#N)[C@H](C(F)(F)[N+](=O)[O-])[C@H]2N[C@]12C(=O)O

15
C4H5N3O2S
N -0.2991 -0.4343 1.8772
C -0.9260 0.7370 1.2920
O -0.9553 -1.5786 1.2984
H -0.3004 1.5963 1.5440
C 2.1161 -0.1870 -1.6351
H -1.9170 0.8838 1.7153
N 1.5998 -0.2545 -2.8431
N 1.3126 0.1205 -0.5801
H 3.1671 -0.3751 -1.4825
H -1.3103 -2.0325 2.0652
H 0.6410 -0.4975 1.5003
O -2.1292 0.9552 -0.7732
C 0.0935 0.3005 -1.0365
S -0.0018 0.0855 -2.7264
C -1.0909 0.6809 -0.2155
SMILES: O=C(CNO)c1ncns1

20
C6H9BrO4
H 3.4116 3.0722 0.3621
O 1.6806 2.0639 -0.7048
O -0.7547 -1.9284 -1.4681
O 2.8560 2.7373 1.0771
H -1.0351 0.5559 1.6548
Br 0.9245 -1.7400 1.3519
H -2.5875 -1.9897 -2.4422
C 1.8083 2.1272 0.4913
C -0.3084 0.8164 0.8877
O -2.2409 -1.0030 -0.0592
C 0.0891 -0.4414 0.1449
H -0.8162 1.4604 0.1672
C 0.8553 1.5666 1.5092
H -1.3910 -3.2547 -2.8443
H 1.4229 0.9326 2.1909
H 0.4914 2.4043 2.1054
C -1.1111 -1.1418 -0.4497
C -1.8358 -2.6688 -2.0491
H -2.2904 -3.3131 -1.3016
H 0.8316 -0.2558 -0.6234
SMILES: COC(=O)[C@H](Br)CCC(=O)O

21
C7H11NO2
H 2.3203 -0.6361 1.8954
C 0.2299 0.5448 -2.5253
H 0.7602 -1.3700 3.5422
H -2.3765 0.6187 0.7219
N 1.9651 -1.5828 1.8707
H 0.6480 0.0202 0.3058
C -1.3340 1.4975 -0.8572
C -0.3117 -0.0350 0.8042
H -2.2276 1.9817 -1.2254
H 0.3324 -2.6912 2.4986
O -0.5547 0.5340 -3.6215
H -0.3393 -0.2759 -4.1011
C -0.4438 -0.8185 1.8822
C -1.4149 0.7167 0.2313
H 0.7895 1.8550 -0.9768
O 1.0371 -0.3179 -2.2960
H -0.1639 2.6140 -2.2601
H 1.9088 -1.8452 0.8951
C -0.0627 1.7269 -1.6388
C 0.6530 -1.6466 2.4906
H -1.4151 -0.8903 2.3642
SMILES: NC/C=C/C=C\CC(=O)O

21
C7H11NO2
H -1.4415 -0.8440 -3.4444
C -0.4002 0.5534 -0.0746
C 1.5239 1.0483 1.4760
H -1.3910 0.8394 -0.4005
H 1.2053 -0.8752 -0.3688
C 0.1604 1.2822 0.9028
H 1.7672 -0.0103 1.5615
H -0.3882 2.1128 1.3250
O 2.8778 1.3148 3.3832
H 0.2767 -2.1495 -2.1117
N -2.3545 -2.3770 -2.3950
H 2.9227 1.7589 4.2390
O 0.9182 2.3969 3.3927
H -2.6054 -2.6242 -1.4468
C 1.6954 1.6681 2.8368
H -2.1644 -0.2820 -1.9461
H -3.2173 -2.2833 -2.9135
H 2.3030 1.4807 0.8411
C -1.6171 -1.1114 -2.4001
C -0.2951 -1.3117 -1.7308
C 0.2240 -0.5868 -0.7260
SMILES: NC/C=C\C=C/CC(=O)O

21
C7H11NO2
H 0.1418 3.2607 -1.9731
O -1.8169 -3.9846 1.3399
H -1.9403 -1.6848 0.3333
N 1.6763 2.1648 -2.8272
C -0.4428 -0.5772 1.4019
H -2.2866 -1.4764 2.0333
C 0.8312 1.3115 0.4919
H -0.7400 0.1744 -0.5231
H 1.3566 1.3682 1.4387
C 0.5948 2.2753 -1.8454
H 2.0896 1.2426 -2.7796
H 0.1166 -0.5070 2.3272
O 0.1521 -3.2507 2.1153
C -0.9253 -3.0158 1.6383
H -0.2005 1.5386 -1.9842
H -1.4012 -4.8186 1.5921
C -1.4765 -1.6503 1.3185
C 1.1717 2.1844 -0.4689
C -0.1803 0.2711 0.3999
H 1.3153 2.2796 -3.7645
H 1.9644 2.8940 -0.2642
SMILES: NC/C=C\C=C\CC(=O)O